Bond dissociation enthalpies of OCC1CCCC(Br)N1 (computed, isolated molecules, 298.15 K, some bonds left out, from a machine-learned potential, ±2 kJ/mol)

bond: radicals formed | bond dissociation enthalpy (kJ/mol)
O-H: [O]CC1CCCC(Br)N1 + [H] | 442
C-H: OCC1[CH]CCC(Br)N1 + [H] | 421
N-H: OCC1CCCC(Br)[N]1 + [H] | 418
C-H: OCC1C[CH]CC(Br)N1 + [H] | 418
C-H: OCC1CCC[C](Br)N1 + [H] | 405
C-O: [OH] + [CH2]C1CCCC(Br)N1 | 401
C-H: O[CH]C1CCCC(Br)N1 + [H] | 398
C-H: OC[C]1CCCC(Br)N1 + [H] | 384
C-C: [CH2]O + BrC1CCC[CH]N1 | 347
C-Br: OCC1CCC[CH]N1 + [Br] | 296